Geometry of Nc1ccc([C@@H]2O[C@@H]2B(O)O)cc1, C8H10BNO3 (calculated, isolated molecules, Å, at the energy minimum)

Rotational constants (GHz): 1.469, 0.485, 0.455

23
Nc1ccc([C@@H]2O[C@@H]2B(O)O)cc1 C8H10BNO3
H 1.7277 0.1526 -2.4000
C -2.4700 -0.3842 -0.0030
C -1.9894 0.8177 -0.5291
N -3.8080 -0.5077 0.3768
H 0.3726 -2.2175 -0.2958
H 1.9236 -1.0539 1.4377
H -0.3178 1.8648 -1.3516
H -1.9652 -2.4163 0.4694
H 2.3933 2.1148 2.4262
C 0.1940 -0.1649 -0.8710
H -2.6505 1.6717 -0.6005
O 2.6002 2.0268 1.4932
O 2.0054 -0.2175 1.9057
H -4.2437 0.3600 0.6413
C -0.2890 -1.3639 -0.3571
C 2.6928 0.4340 -0.4577
C 1.6012 -0.0391 -1.3386
C -1.6043 -1.4754 0.0746
H 3.5259 0.9123 -0.9616
O 2.5390 -0.9679 -0.8192
B 2.4143 0.7552 1.0531
H -3.9774 -1.2236 1.0635
C -0.6747 0.9220 -0.9565